## Computed enthalpies of homolysis (gas phase, 298.15 K, ±2 kJ/mol)

### NCCC=CC(=O)Cc1ccccc1

bond	radicals formed	enthalpy of homolysis (kJ/mol)
C-H	NCCC=CC(=O)Cc1[c]cccc1 + hydrogen atom, [H]	474.1
C-H	NCCC=CC(=O)Cc1cc[c]cc1 + hydrogen atom, [H]	473.8
C-H	NCCC=CC(=O)Cc1c[c]ccc1 + hydrogen atom, [H]	472.5
C-H	NCCC=[C]C(=O)Cc1ccccc1 + hydrogen atom, [H]	451.3
C-H	NCC[C]=CC(=O)Cc1ccccc1 + hydrogen atom, [H]	444.1
C-C	[CH2]CN + [CH]=CC(=O)Cc1ccccc1	432.8
N-H	[NH]CCC=CC(=O)Cc1ccccc1 + hydrogen atom, [H]	419.3
C-C	[CH2]C(=O)C=CCCN + phenyl radical, [c]1ccccc1	410.8
C-C	[CH]=CCCN + O=[C]Cc1ccccc1	410.6
C-H	N[CH]CC=CC(=O)Cc1ccccc1 + hydrogen atom, [H]	390.8
C-N	amino radical, [NH2] + [CH2]CC=CC(=O)Cc1ccccc1	365.4
C-H	NCCC=CC(=O)[CH]c1ccccc1 + hydrogen atom, [H]	351.7
C-H	NC[CH]C=CC(=O)Cc1ccccc1 + hydrogen atom, [H]	350.0
C-C	NCCC=C[C]=O + benzyl radical, [CH2]c1ccccc1	300.7
C-C	[CH2]N + [CH2]C=CC(=O)Cc1ccccc1	277.4

### O=C1OC(C2CC2)CC1C(F)(F)F

bond	radicals formed	enthalpy of homolysis (kJ/mol)
C-F	O=C1OC(C2CC2)CC1[C](F)F + fluorine atom, [F]	529.7
C-H	O=C1OC(C2[CH]C2)CC1C(F)(F)F + hydrogen atom, [H]	458.1
C-H	O=C1OC([C]2CC2)CC1C(F)(F)F + hydrogen atom, [H]	450.8
C-H	O=C1OC(C2CC2)[CH]C1C(F)(F)F + hydrogen atom, [H]	417.8
C-C	O=C1O[CH]CC1C(F)(F)F + [CH]1CC1	416.0
C-H	O=C1OC(C2CC2)C[C]1C(F)(F)F + hydrogen atom, [H]	407.2
C-H	O=C1O[C](C2CC2)CC1C(F)(F)F + hydrogen atom, [H]	397.5
C-C	O=C1[CH]CC(C2CC2)O1 + F[C](F)F	383.7